Bond lengths and angles, computed (isolated molecules, atoms numbered as in the SMILES, hydrogens last)

CP(C)C[P@@H]C(=O)O:

| bond | length (Å) |
| --- | --- |
| C1-P2 | 1.835 |
| P2-C3 | 1.837 |
| P2-C4 | 1.845 |
| C4-P5 | 1.841 |
| P5-C6 | 1.849 |
| C6=O7 | 1.204 |
| C6-O8 | 1.349 |
| C1-H9 | 1.090 |
| C1-H10 | 1.090 |
| C1-H11 | 1.089 |
| C3-H12 | 1.089 |
| C3-H13 | 1.091 |
| C3-H14 | 1.090 |
| C4-H15 | 1.094 |
| C4-H16 | 1.091 |
| P5-H17 | 1.412 |
| O8-H18 | 0.967 |

| angle | value (degrees) |
| --- | --- |
| C1-P2-C3 | 98.9 |
| C1-P2-C4 | 100.4 |
| C3-P2-C4 | 98.6 |
| P2-C4-P5 | 114.7 |
| C4-P5-C6 | 98.2 |
| P5-C6-O7 | 125.1 |
| P5-C6-O8 | 111.9 |
| O7-C6-O8 | 122.8 |

COCCCCCC(N)=O:

| bond | length (Å) |
| --- | --- |
| C1-O2 | 1.406 |
| O2-C3 | 1.413 |
| C3-C4 | 1.511 |
| C4-C5 | 1.521 |
| C5-C6 | 1.522 |
| C6-C7 | 1.521 |
| C7-C8 | 1.517 |
| C8-N9 | 1.361 |
| C8=O10 | 1.216 |
| C1-H11 | 1.086 |
| C1-H12 | 1.095 |
| C1-H13 | 1.095 |
| C3-H14 | 1.098 |
| C3-H15 | 1.097 |
| C4-H16 | 1.093 |
| C4-H17 | 1.093 |
| C5-H18 | 1.092 |
| C5-H19 | 1.094 |
| C6-H20 | 1.092 |
| C6-H21 | 1.091 |
| C7-H22 | 1.093 |
| C7-H23 | 1.092 |
| N9-H24 | 1.003 |
| N9-H25 | 1.001 |

| angle | value (degrees) |
| --- | --- |
| C1-O2-C3 | 111.4 |
| O2-C3-C4 | 109.0 |
| C3-C4-C5 | 113.0 |
| C4-C5-C6 | 112.3 |
| C5-C6-C7 | 112.4 |
| C6-C7-C8 | 111.9 |
| C7-C8-N9 | 115.3 |
| C7-C8-O10 | 122.8 |
| N9-C8-O10 | 121.9 |